Heats of reaction (computed, isolated molecules, 298.15 K, ±0.04 eV):

reaction: type | ΔH (eV)
- CC(=O)Nc1ccc2nc(Cl)[nH]c2c1 + C = CC + O=CNc1ccc2nc(Cl)[nH]c2c1: exchange of groups with methane | 0.376
- CC(=O)Nc1ccc2nc(Cl)[nH]c2c1 + O[N+](=O)[O-] = CC(=O)Nc1cc([N+](=O)[O-])c2nc(Cl)[nH]c2c1 + O: nitration of the aromatic ring with nitric acid | -1.089
- CC(=O)Nc1ccc2nc(Cl)[nH]c2c1 + ClCl = O=C(CCl)Nc1ccc2nc(Cl)[nH]c2c1 + Cl: chlorination of a saturated carbon | -1.171
- CC(=O)Nc1ccc2nc(Cl)[nH]c2c1 + ClCl = CC(=O)Nc1cc(Cl)c2nc(Cl)[nH]c2c1 + Cl: chlorination of the aromatic ring | -1.202
- CC(=O)Nc1ccc2nc(N(C)C)[nH]c2c1 + O = CC(=O)O + CN(C)c1nc2ccc(N)cc2[nH]1: hydrolysis of the C(=O)-N bond | 0.157
- CC(=O)Nc1ccc2nc(N(C)C)[nH]c2c1 + C = CC + CN(C)c1nc2ccc(NC=O)cc2[nH]1: exchange of groups with methane | 0.365
- CC(=O)Nc1ccc2nc(N(C)C)[nH]c2c1 + O[N+](=O)[O-] = CC(=O)Nc1cc2[nH]c(N(C)C)nc2cc1[N+](=O)[O-] + O: nitration of the aromatic ring with nitric acid | -1.390
- CC(=O)Nc1ccc2nc(N(C)C)[nH]c2c1 + ClCl = CC(=O)Nc1cc(Cl)c2nc(N(C)C)[nH]c2c1 + Cl: chlorination of the aromatic ring | -1.245
- CC(=O)Nc1ccc2nc(OC(C)=O)[nH]c2c1 + O[N+](=O)[O-] = CC(=O)Nc1cc([N+](=O)[O-])c2nc(OC(C)=O)[nH]c2c1 + O: nitration of the aromatic ring with nitric acid | -1.130
- CC(=O)Nc1ccc2nc(OC(C)=O)[nH]c2c1 + ClCl = CC(=O)Nc1cc(Cl)c2nc(OC(C)=O)[nH]c2c1 + Cl: chlorination of the aromatic ring | -1.217
- CC(=O)Nc1ccc2nc(OC(C)=O)[nH]c2c1 + ClCl = CC(=O)Oc1nc2ccc(NC(=O)CCl)cc2[nH]1 + Cl: chlorination of a saturated carbon | -1.177
- CC(=O)Nc1ccc2nc(OC(C)=O)[nH]c2c1 + O = CC(=O)O + CC(=O)Oc1nc2ccc(N)cc2[nH]1: hydrolysis of the C(=O)-N bond | 0.125
- CC(=O)Nc1ccc2nc([N+](=O)[O-])[nH]c2c1 + C = CC + O=CNc1ccc2nc([N+](=O)[O-])[nH]c2c1: exchange of groups with methane | 0.387
- CC(=O)Nc1ccc2nc([N+](=O)[O-])[nH]c2c1 + ClCl = O=C(CCl)Nc1ccc2nc([N+](=O)[O-])[nH]c2c1 + Cl: chlorination of a saturated carbon | -1.159
- CC(=O)Nc1ccc2nc([N+](=O)[O-])[nH]c2c1 + O[N+](=O)[O-] = CC(=O)Nc1cc2[nH]c([N+](=O)[O-])nc2cc1[N+](=O)[O-] + O: nitration of the aromatic ring with nitric acid | -1.228
- CC(=O)Nc1ccc2nc([N+](=O)[O-])[nH]c2c1 + O = CC(=O)O + Nc1ccc2nc([N+](=O)[O-])[nH]c2c1: hydrolysis of the C(=O)-N bond | 0.086
- CC(=O)Nc1nc2ccc(C(C)C)cc2[nH]1 + ClCl = CC(=O)Nc1nc2ccc(C(C)C)c(Cl)c2[nH]1 + Cl: chlorination of the aromatic ring | -1.270
- CC(=O)Nc1nc2ccc(C(C)C)cc2[nH]1 + C = CC + CCc1ccc2nc(NC(C)=O)[nH]c2c1: exchange of groups with methane | 0.166
- CC(=O)Nc1nc2ccc(C(C)C)cc2[nH]1 + ClCl = CC(=O)Nc1nc2ccc(C(C)CCl)cc2[nH]1 + Cl: chlorination of a saturated carbon | -1.264
- CC(=O)Nc1nc2ccc(C(C)C)cc2[nH]1 + ClCl = CC(=O)Nc1nc2ccc(C(C)(C)Cl)cc2[nH]1 + Cl: chlorination of a saturated carbon | -1.361
- CC(=O)Nc1nc2ccc(C(F)(F)F)cc2[nH]1 + C = CC + O=CNc1nc2ccc(C(F)(F)F)cc2[nH]1: exchange of groups with methane | 0.427
- CC(=O)Nc1nc2ccc(C(F)(F)F)cc2[nH]1 + ClCl = O=C(CCl)Nc1nc2ccc(C(F)(F)F)cc2[nH]1 + Cl: chlorination of a saturated carbon | -1.104
- CC(=O)Nc1nc2ccc(C(F)(F)F)cc2[nH]1 + O = CC(=O)O + Nc1nc2ccc(C(F)(F)F)cc2[nH]1: hydrolysis of the C(=O)-N bond | 0.224
- CC(=O)Nc1nc2ccc(C(F)(F)F)cc2[nH]1 + O[N+](=O)[O-] = CC(=O)Nc1nc2ccc(C(F)(F)F)c([N+](=O)[O-])c2[nH]1 + O: nitration of the aromatic ring with nitric acid | -0.984
- CC(=O)Nc1nc2ccc(C)cc2[nH]1 + ClCl = CC(=O)Nc1nc2ccc(C)c(Cl)c2[nH]1 + Cl: chlorination of the aromatic ring | -1.314
- CC(=O)Nc1nc2ccc(C)cc2[nH]1 + ClCl = Cc1ccc2nc(NC(=O)CCl)[nH]c2c1 + Cl: chlorination of a saturated carbon | -1.114
- CC(=O)Nc1nc2ccc(C)cc2[nH]1 + ClCl = CC(=O)Nc1nc2c(Cl)cc(C)cc2[nH]1 + Cl: chlorination of the aromatic ring | -1.246
- CC(=O)Nc1nc2ccc(C)cc2[nH]1 + ClCl = CC(=O)Nc1nc2ccc(CCl)cc2[nH]1 + Cl: chlorination of a saturated carbon | -1.208
- CC(=O)Nc1nc2ccc(C3CC3)cc2[nH]1 + [H][H] = CC(=O)Nc1nc2ccc(C(C)C)cc2[nH]1: opening of the three-membered ring with hydrogen | -1.593
- CC(=O)Nc1nc2ccc(C3CC3)cc2[nH]1 + ClCl = CC(=O)Nc1nc2ccc(C3CC3Cl)cc2[nH]1 + Cl: chlorination of a saturated carbon | -1.219
- CC(=O)Nc1nc2ccc(C3CC3)cc2[nH]1 + O[N+](=O)[O-] = CC(=O)Nc1nc2cc([N+](=O)[O-])c(C3CC3)cc2[nH]1 + O: nitration of the aromatic ring with nitric acid | -1.246
- CC(=O)Nc1nc2ccc(C3CC3)cc2[nH]1 + ClCl = CC(=O)Nc1nc2ccc(C3CC3)c(Cl)c2[nH]1 + Cl: chlorination of the aromatic ring | -1.272
- CC(=O)Nc1nc2ccc(CN)cc2[nH]1 + ClCl = CC(=O)Nc1nc2c(Cl)cc(CN)cc2[nH]1 + Cl: chlorination of the aromatic ring | -1.249
- CC(=O)Nc1nc2ccc(CN)cc2[nH]1 + ClCl = CC(=O)Nc1nc2ccc(C(N)Cl)cc2[nH]1 + Cl: chlorination of a saturated carbon | -1.488
- CC(=O)Nc1nc2ccc(CN)cc2[nH]1 + C = CC + NCc1ccc2nc(NC=O)[nH]c2c1: exchange of groups with methane | 0.414
- CC(=O)Nc1nc2ccc(CN)cc2[nH]1 + O[N+](=O)[O-] = CC(=O)Nc1nc2cc([N+](=O)[O-])c(CN)cc2[nH]1 + O: nitration of the aromatic ring with nitric acid | -1.285
- CC(=O)Nc1nc2ccc(Cl)cc2[nH]1 + O[N+](=O)[O-] = CC(=O)Nc1nc2cc([N+](=O)[O-])c(Cl)cc2[nH]1 + O: nitration of the aromatic ring with nitric acid | -1.032
- CC(=O)Nc1nc2ccc(Cl)cc2[nH]1 + C = CC + O=CNc1nc2ccc(Cl)cc2[nH]1: exchange of groups with methane | 0.422
- CC(=O)Nc1nc2ccc(Cl)cc2[nH]1 + ClCl = O=C(CCl)Nc1nc2ccc(Cl)cc2[nH]1 + Cl: chlorination of a saturated carbon | -1.105
- CC(=O)Nc1nc2ccc(Cl)cc2[nH]1 + ClCl = CC(=O)Nc1nc2ccc(Cl)c(Cl)c2[nH]1 + Cl: chlorination of the aromatic ring | -1.195
- CC(=O)Nc1nc2ccc(F)cc2[nH]1 + ClCl = CC(=O)Nc1nc2c(Cl)cc(F)cc2[nH]1 + Cl: chlorination of the aromatic ring | -1.210
- CC(=O)Nc1nc2ccc(F)cc2[nH]1 + O[N+](=O)[O-] = CC(=O)Nc1nc2c([N+](=O)[O-])cc(F)cc2[nH]1 + O: nitration of the aromatic ring with nitric acid | -1.107
- CC(=O)Nc1nc2ccc(F)cc2[nH]1 + ClCl = O=C(CCl)Nc1nc2ccc(F)cc2[nH]1 + Cl: chlorination of a saturated carbon | -1.107
- CC(=O)Nc1nc2ccc(F)cc2[nH]1 + O = CC(=O)O + Nc1nc2ccc(F)cc2[nH]1: hydrolysis of the C(=O)-N bond | 0.237
- CC(=O)Nc1nc2ccc(N(C)C)cc2[nH]1 + C = CC + CN(C)c1ccc2nc(NC=O)[nH]c2c1: exchange of groups with methane | 0.421
- CC(=O)Nc1nc2ccc(N(C)C)cc2[nH]1 + ClCl = CC(=O)Nc1nc2ccc(N(C)C)c(Cl)c2[nH]1 + Cl: chlorination of the aromatic ring | -1.221
- CC(=O)Nc1nc2ccc(N(C)C)cc2[nH]1 + ClCl = CC(=O)Nc1nc2ccc(N(C)CCl)cc2[nH]1 + Cl: chlorination of a saturated carbon | -1.470
- CC(=O)Nc1nc2ccc(N(C)C)cc2[nH]1 + O[N+](=O)[O-] = CC(=O)Nc1nc2c([N+](=O)[O-])cc(N(C)C)cc2[nH]1 + O: nitration of the aromatic ring with nitric acid | -1.201